Computed conformers (isolated molecules, atoms numbered as in the SMILES, hydrogens last, ±0.1 kcal/mol):

C=CCC(=O)/C=C/[C@H](O)OC(C)=O

conformer: shape | ΔE (kcal/mol)
1: C1-C2-C3-C4 113°; C2-C3-C4-O5 106°; C3-C4-C6-C7 -175°; C6-C7-C8-O9 -10°; C7-C8-O9-H22 171°; hydrogen bond O9-H···O13 2.15 Å | 0.00
2: C1-C2-C3-C4 -124°; C2-C3-C4-O5 -93°; C3-C4-C6-C7 -1°; C6-C7-C8-O9 -11°; C7-C8-O9-H22 170°; hydrogen bond O9-H···O13 2.16 Å | 0.48
3: C1-C2-C3-C4 127°; C2-C3-C4-O5 7°; C3-C4-C6-C7 -1°; C6-C7-C8-O9 -127°; C7-C8-O9-H22 173°; hydrogen bond O9-H···O13 2.14 Å | 0.58
4: C1-C2-C3-C4 -127°; C2-C3-C4-O5 -5°; C3-C4-C6-C7 2°; C6-C7-C8-O9 -125°; C7-C8-O9-H22 172°; hydrogen bond O9-H···O13 2.16 Å | 0.58
5: C1-C2-C3-C4 -122°; C2-C3-C4-O5 -93°; C3-C4-C6-C7 -1°; C6-C7-C8-O9 -127°; C7-C8-O9-H22 172°; hydrogen bond O9-H···O13 2.16 Å | 0.69

C=CCC(=O)/C=C/[C@H](O)P(C)C

1: C1-C2-C3-C4 -114°; C2-C3-C4-O5 -105°; C3-C4-C6-C7 180°; C6-C7-C8-O9 13°; C7-C8-O9-H21 -170° | 0.00
2: C1-C2-C3-C4 -113°; C2-C3-C4-O5 -106°; C3-C4-C6-C7 -171°; C6-C7-C8-O9 16°; C7-C8-O9-H21 58° | 0.05
3: C1-C2-C3-C4 -125°; C2-C3-C4-O5 -95°; C3-C4-C6-C7 -1°; C6-C7-C8-O9 4°; C7-C8-O9-H21 -60° | 0.69
4: C1-C2-C3-C4 127°; C2-C3-C4-O5 6°; C3-C4-C6-C7 0°; C6-C7-C8-O9 4°; C7-C8-O9-H21 -59° | 0.70
5: C1-C2-C3-C4 -128°; C2-C3-C4-O5 -6°; C3-C4-C6-C7 3°; C6-C7-C8-O9 6°; C7-C8-O9-H21 -61° | 0.72

C=CCC(=O)/C=C\[C@H](O)[N+](=O)[O-]

1: C1-C2-C3-C4 -117°; C2-C3-C4-O5 -112°; C3-C4-C6-C7 178°; C6-C7-C8-O9 29°; C7-C8-O9-H21 -44°; hydrogen bond O9-H···O5 1.69 Å | 0.00
2: C1-C2-C3-C4 117°; C2-C3-C4-O5 110°; C3-C4-C6-C7 -177°; C6-C7-C8-O9 26°; C7-C8-O9-H21 -44°; hydrogen bond O9-H···O5 1.69 Å | 0.01
3: C1-C2-C3-C4 -125°; C2-C3-C4-O5 -2°; C3-C4-C6-C7 -177°; C6-C7-C8-O9 26°; C7-C8-O9-H21 -44°; hydrogen bond O9-H···O5 1.69 Å | 0.13
4: C1-C2-C3-C4 127°; C2-C3-C4-O5 2°; C3-C4-C6-C7 179°; C6-C7-C8-O9 28°; C7-C8-O9-H21 -43°; hydrogen bond O9-H···O5 1.69 Å | 0.18
5: C1-C2-C3-C4 128°; C2-C3-C4-O5 7°; C3-C4-C6-C7 175°; C6-C7-C8-O9 -154°; C7-C8-O9-H21 -170° | 1.18

C=CCC(=O)/C=C/[C@H](O)[SiH3]

1: C1-C2-C3-C4 116°; C2-C3-C4-O5 106°; C3-C4-C6-C7 -178°; C6-C7-C8-O9 12°; C7-C8-O9-H19 56° | 0.00
2: C1-C2-C3-C4 -116°; C2-C3-C4-O5 -108°; C3-C4-C6-C7 -177°; C6-C7-C8-O9 13°; C7-C8-O9-H19 56° | 0.19
3: C1-C2-C3-C4 -130°; C2-C3-C4-O5 -5°; C3-C4-C6-C7 178°; C6-C7-C8-O9 11°; C7-C8-O9-H19 59° | 0.21
4: C1-C2-C3-C4 -121°; C2-C3-C4-O5 -94°; C3-C4-C6-C7 2°; C6-C7-C8-O9 -136°; C7-C8-O9-H19 60° | 1.19
5: C1-C2-C3-C4 -126°; C2-C3-C4-O5 -95°; C3-C4-C6-C7 0°; C6-C7-C8-O9 8°; C7-C8-O9-H19 -65° | 1.54

C=CCC(=O)/C=C\[C@H](O)[SiH3]

1: C1-C2-C3-C4 118°; C2-C3-C4-O5 103°; C3-C4-C6-C7 -178°; C6-C7-C8-O9 34°; C7-C8-O9-H19 -52°; hydrogen bond O9-H···O5 1.75 Å | 0.00
2: C1-C2-C3-C4 -118°; C2-C3-C4-O5 -112°; C3-C4-C6-C7 -177°; C6-C7-C8-O9 33°; C7-C8-O9-H19 -52°; hydrogen bond O9-H···O5 1.75 Å | 0.07
3: C1-C2-C3-C4 128°; C2-C3-C4-O5 2°; C3-C4-C6-C7 -176°; C6-C7-C8-O9 33°; C7-C8-O9-H19 -52°; hydrogen bond O9-H···O5 1.76 Å | 0.09
4: C1-C2-C3-C4 13°; C2-C3-C4-O5 -110°; C3-C4-C6-C7 -174°; C6-C7-C8-O9 33°; C7-C8-O9-H19 -54°; hydrogen bond O9-H···O5 1.75 Å | 0.68
5: C1-C2-C3-C4 -16°; C2-C3-C4-O5 101°; C3-C4-C6-C7 -174°; C6-C7-C8-O9 32°; C7-C8-O9-H19 -52°; hydrogen bond O9-H···O5 1.75 Å | 0.72

C=CCC(=O)/C=C/[C@H](O)c1ccc(Cl)cc1

1: C1-C2-C3-C4 -114°; C2-C3-C4-O5 -107°; C3-C4-C6-C7 179°; C6-C7-C8-O9 5°; C7-C8-O9-H25 -171° | 0.00
2: C1-C2-C3-C4 -130°; C2-C3-C4-O5 -5°; C3-C4-C6-C7 179°; C6-C7-C8-O9 3°; C7-C8-O9-H25 -173° | 0.09
3: C1-C2-C3-C4 -126°; C2-C3-C4-O5 -96°; C3-C4-C6-C7 -3°; C6-C7-C8-O9 1°; C7-C8-O9-H25 -174° | 0.41
4: C1-C2-C3-C4 129°; C2-C3-C4-O5 3°; C3-C4-C6-C7 -1°; C6-C7-C8-O9 2°; C7-C8-O9-H25 -174° | 0.42
5: C1-C2-C3-C4 -128°; C2-C3-C4-O5 -3°; C3-C4-C6-C7 0°; C6-C7-C8-O9 -123°; C7-C8-O9-H25 58° | 0.46